## Proton affinities, computed (gas phase, 298.15 K, ±0.02 eV)

### CC(=O)CN(C)C=O

| ion formed | atom | proton affinity (eV) |
| --- | --- | --- |
| CC(=O)CN(C)C=[OH+] | O | 9.243 |

### CC(=O)OCN(C)C=O

| ion formed | atom | proton affinity (eV) |
| --- | --- | --- |
| CC(=O)OCN(C)C=[OH+] | O | 9.303 |

### CC(C)CN(C)C=O

| ion formed | atom | proton affinity (eV) |
| --- | --- | --- |
| CC(C)CN(C)C=[OH+] | O | 9.345 |

### CC(C)CN(C=O)CO

| ion formed | atom | proton affinity (eV) |
| --- | --- | --- |
| CC(C)CN(C=[OH+])CO | O | 9.145 |